## Effects of one substituent (computed, isolated molecules, 298.15 K, from a machine-learned potential, ±2 kJ/mol)

### Deprotonation enthalpy

substituent: molecule, product, deprotonation enthalpy (kJ/mol)
methylsulfonyl: CS(=O)(=O)CC(N)CF, CS(=O)(=O)CC([NH-])CF, 1549.0
hydroxymethyl: NC(CF)CCO, [NH-]C(CF)CCO, 1557.8
acetamido: CC(=O)NCC(N)CF, CC(=O)NCC([NH-])CF, 1559.4
nitro: NC(CF)C[N+](=O)[O-], [NH-]C(CF)C[N+](=O)[O-], 1561.9
cyano: N#CCC(N)CF, N#CCC([NH-])CF, 1570.8
hydroxy: NC(CO)CF, [NH-]C(CO)CF, 1577.1
formyl: NC(CF)CC=O, [NH-]C(CF)CC=O, 1584.8
trifluoromethyl: NC(CF)CC(F)(F)F, [NH-]C(CF)CC(F)(F)F, 1589.3
methylthio: CSCC(N)CF, CSCC([NH-])CF, 1598.4
phenyl: NC(CF)Cc1ccccc1, [NH-]C(CF)Cc1ccccc1, 1600.9
acetyl: CC(=O)CC(N)CF, CC(=O)CC([NH-])CF, 1601.7
aminomethyl: NCCC(N)CF, [NH-]C(CF)CCN, 1602.5
benzyl: NC(CF)CCc1ccccc1, [NH-]C(CF)CCc1ccccc1, 1602.9
amino: NCC(N)CF, [NH-]C(CN)CF, 1603.4
tert-butyl: CC(C)(C)CC(N)CF, CC(C)(C)CC([NH-])CF, 1605.3
vinyl: C=CCC(N)CF, C=CCC([NH-])CF, 1611.4
isopropyl: CC(C)CC(N)CF, CC(C)CC([NH-])CF, 1613.3
methyl: CCC(N)CF, CCC([NH-])CF, 1623.4
H: CC(N)CF, CC([NH-])CF, 1626.5
ethyl: CCCC(N)CF, CCCC([NH-])CF, 1632.6

### Proton affinity

substituent: molecule, product, proton affinity (kJ/mol)
nitro: C=CCOC(=O)C(N)[N+](=O)[O-], C=CCOC(=O)C([NH3+])[N+](=O)[O-], 845.4
cyano: C=CCOC(=O)C(N)C#N, C=CCOC(=O)C([NH3+])C#N, 856.7
hydroxy: C=CCOC(=O)C(N)O, C=CCOC(=O)C([NH3+])O, 894.1
mercapto: C=CCOC(=O)C(N)S, C=CCOC(=O)C([NH3+])S, 896.7
acetoxy: C=CCOC(=O)C(N)OC(C)=O, C=CCOC(=O)C([NH3+])OC(C)=O, 905.6
methoxy: C=CCOC(=O)C(N)OC, C=CCOC(=O)C([NH3+])OC, 907.4
methylthio: C=CCOC(=O)C(N)SC, C=CCOC(=O)C([NH3+])SC, 911.0
vinyl: C=CCOC(=O)C(N)C=C, C=CCOC(=O)C([NH3+])C=C, 920.7
methyl: C=CCOC(=O)C(C)N, C=CCOC(=O)C(C)[NH3+], 923.5
amino: C=CCOC(=O)C(N)N, C=CCOC(=O)C(N)[NH3+], 927.1
methoxycarbonyl: C=CCOC(=O)C(N)C(=O)OC, C=CCOC(=O)C([NH3+])C(=O)OC, 928.0
ethyl: C=CCOC(=O)C(N)CC, C=CCOC(=O)C([NH3+])CC, 930.1
hydroxymethyl: C=CCOC(=O)C(N)CO, C=CCOC(=O)C([NH3+])CO, 930.1
dimethylamino: C=CCOC(=O)C(N)N(C)C, C=CCOC(=O)C([NH3+])N(C)C, 934.5
isopropyl: C=CCOC(=O)C(N)C(C)C, C=CCOC(=O)C([NH3+])C(C)C, 935.2
tert-butyl: C=CCOC(=O)C(N)C(C)(C)C, C=CCOC(=O)C([NH3+])C(C)(C)C, 935.4
cyclopropyl: C=CCOC(=O)C(N)C1CC1, C=CCOC(=O)C([NH3+])C1CC1, 935.7
acetamido: C=CCOC(=O)C(N)NC(C)=O, C=CCOC(=O)C([NH3+])NC(C)=O, 936.7
carbamoyl: C=CCOC(=O)C(N)C(N)=O, C=CCOC(=O)C([NH3+])C(N)=O, 937.1
phenyl: C=CCOC(=O)C(N)c1ccccc1, C=CCOC(=O)C([NH3+])c1ccccc1, 938.2